Bonds broken and formed, calculated (gas phase, 298.15 K, bond dissociation enthalpies in kJ/mol, ±2 kJ/mol)

CS(=O)(=O)CC(=O)C[N+](=O)[O-] + hydrogen chloride (Cl) -> O=[N+]([O-])CCl + CS(=O)(=O)CC=O
Broken: C-C in CS(=O)(=O)CC(=O)C[N+](=O)[O-] 344.0, Cl-H in hydrogen chloride (Cl) 431.1
Formed: C-Cl in O=[N+]([O-])CCl 322.9, C-H in CS(=O)(=O)CC=O 380.8
ΔH = 775.1 - 703.7 = 71.4 kJ/mol

OCCc1ccnnc1 + hydrogen fluoride (F) -> OCF + Cc1ccnnc1
Broken: C-C in OCCc1ccnnc1 316.4, F-H in hydrogen fluoride (F) 570.3
Formed: C-F in OCF 487.8, C-H in Cc1ccnnc1 378.8
ΔH = 886.7 - 866.6 = 20.1 kJ/mol

COc1c[nH]c(OC)c1 + hydrogen ([H][H]) -> COc1cc[nH]c1 + methanol (CO)
Broken: C-O in COc1c[nH]c(OC)c1 449.0, H-H in hydrogen ([H][H]) 435.4
Formed: C-H in COc1cc[nH]c1 500.1, O-H in methanol (CO) 438.1
ΔH = 884.4 - 938.2 = -53.8 kJ/mol